One bond to hydrogen stretched or pressed, calculated positions (Å) and forces (kJ/mol/Å, ±0.9). Atoms in the order of the SMILES, hydrogens last

| molecule | bond | relaxed length (Å) | length (Å) | force on H, away from its neighbour (kJ/mol/Å) | energy above the relaxed shape (kJ/mol) |
| --- | --- | --- | --- | --- | --- |
| O=[N+]([O-])BCc1ccco1 | C7–H14 | 1.076 | 0.946 | 668.9 | 38.2 |
| COC(=O)[C@@H]1N[C@@H]1CCl | C8–H17 | 1.085 | 1.411 | -434.8 | 96.4 |

O=[N+]([O-])BCc1ccco1

16
positions, forces
O -2.487 0.668 2.577 0.3 -0.3 0.2
N -1.916 0.911 1.505 -1.5 1.9 -0.2
O -1.893 1.993 0.948 1.9 -1.6 -0.4
B -1.250 -0.389 1.104 0.9 -0.8 1.0
C 0.261 -0.557 1.396 -0.6 -1.6 -1.5
C 0.687 -0.287 -0.014 2.1 -5.9 -7.6
C 0.663 0.835 -0.787 171.3 -598.0 -194.6
C 1.078 0.431 -2.095 1.6 -8.2 0.9
C 1.303 -0.902 -2.021 -0.1 -0.6 1.9
O 1.059 -1.363 -0.763 0.9 0.4 -0.8
H -1.941 -1.169 0.550 -0.4 0.3 -0.5
H 0.685 0.165 2.088 0.2 0.9 0.8
H 0.553 -1.566 1.671 0.2 0.7 -0.1
H 0.410 1.700 -0.500 -177.1 612.8 201.5
H 1.193 1.049 -2.967 -0.4 0.6 0.2
H 1.629 -1.638 -2.731 0.4 -0.6 -0.6

COC(=O)[C@@H]1N[C@@H]1CCl

17
positions, forces
C 0.298 -2.592 1.249 0.9 -1.0 1.6
O 0.935 -1.526 0.533 0.3 2.6 -0.8
C 0.357 -0.334 0.683 -1.3 -3.3 3.2
O -0.604 -0.127 1.388 0.3 0.1 -1.4
C 1.041 0.704 -0.129 -0.9 -2.5 4.7
N 0.734 2.108 0.163 0.2 -2.2 -4.9
C 0.220 1.516 -1.069 -12.0 28.3 -18.4
C -1.248 1.279 -1.236 -161.2 285.0 -163.1
Cl -1.525 -0.068 -2.380 0.2 19.7 8.9
H -0.738 -2.683 0.938 -0.4 -0.8 -0.1
H 0.339 -2.403 2.319 -0.5 0.3 -1.4
H 0.858 -3.485 0.995 -0.9 0.8 0.4
H 2.065 0.487 -0.393 -1.0 -1.0 -1.8
H -0.006 2.109 0.862 -2.5 0.0 1.2
H 0.727 1.855 -1.963 -0.6 -1.8 1.6
H -1.721 1.006 -0.299 -16.8 20.3 -9.0
H -1.879 2.415 -1.786 196.0 -344.4 179.4